Distorted molecules: calculated positions (Å) and forces (kcal/mol/Å, ±0.2); atoms in the order of the SMILES, hydrogens last

**FC(F)(F)/C=C/C=N/Cl**

Energy above the relaxed shape: 117.4 kcal/mol

atom x y z Fx Fy Fz
F1 -0.571 2.864 -0.322 23.0 110.4 -29.5
C2 -1.126 1.784 0.017 -83.8 50.5 -211.0
F3 -1.519 1.776 1.085 -104.8 23.3 346.2
F4 -2.336 1.586 -0.720 9.5 16.7 -25.7
C5 -0.337 0.815 -0.289 261.2 -374.5 -137.6
C6 0.138 -0.487 0.407 -95.6 200.9 -9.9
C7 0.932 -1.498 -0.054 88.8 -45.4 -108.2
N8 1.413 -2.364 0.742 -3.6 -34.9 41.4
Cl9 2.283 -3.653 -0.040 -2.6 14.0 5.3
H10 0.127 0.593 -1.402 -40.4 40.6 56.8
H11 -0.127 -0.270 1.413 3.1 -33.8 28.2
H12 1.484 -1.682 -1.137 -54.7 32.2 43.9

**C=C(CO/C=C\OC)c1ccc(C(F)(F)F)cc1**

Energy above the relaxed shape: 13.7 kcal/mol

atom x y z Fx Fy Fz
C1 -0.988 -2.287 0.070 -27.8 18.2 -38.4
C2 -1.115 -0.971 -0.173 -14.2 -2.0 -25.3
C3 -1.942 -0.430 -1.375 26.9 -31.9 20.1
O4 -2.219 -1.446 -2.325 -23.2 9.1 12.7
C5 -1.249 -1.867 -3.128 78.1 19.5 -12.2
C6 0.090 -1.488 -3.223 -52.3 -13.9 12.2
O7 0.719 -0.541 -2.439 -20.1 -3.3 -10.8
C8 1.958 -0.989 -1.956 -0.1 16.8 12.4
C9 -0.537 0.048 0.711 -11.9 -18.7 -4.4
C10 -0.643 -0.137 2.064 9.2 25.1 51.3
C11 -0.118 0.816 2.953 11.9 7.0 24.6
C12 0.552 1.977 2.481 -38.4 -70.3 -19.0
C13 1.086 2.961 3.354 61.4 55.7 62.5
F14 0.345 4.073 3.444 -2.2 -4.8 -3.6
F15 2.340 3.403 2.929 -32.5 -15.0 9.5
F16 1.272 2.544 4.659 -6.5 3.2 -36.5
C17 0.628 2.139 1.119 2.0 4.3 -26.0
C18 0.077 1.184 0.259 17.1 28.9 -25.6
H19 -0.442 -2.622 0.894 17.5 -13.3 24.3
H20 -1.473 -3.002 -0.607 7.9 6.4 10.3
H21 -1.420 0.375 -1.842 9.0 12.8 -8.1
H22 -2.883 -0.070 -1.016 -14.8 1.9 3.5
H23 -1.598 -2.578 -3.850 -2.2 -5.7 -3.6
H24 0.703 -2.019 -3.943 -0.1 2.9 -0.7
H25 2.381 -0.168 -1.368 0.7 -5.4 -5.9
H26 2.589 -1.271 -2.764 17.6 -0.5 -17.8
H27 1.842 -1.848 -1.335 -5.3 -15.1 15.1
H28 -1.173 -0.961 2.501 -2.4 -8.4 -2.6
H29 -0.160 0.678 4.067 -3.5 0.0 -31.0
H30 1.128 3.005 0.690 -2.5 -4.1 3.1
H31 0.173 1.332 -0.821 0.6 0.4 10.1

**CSCSCc1cccs1**

Energy above the relaxed shape: 93.1 kcal/mol

atom x y z Fx Fy Fz
C1 2.128 -1.352 1.357 -13.5 59.9 120.3
S2 2.534 -0.154 0.236 7.7 26.3 -58.4
C3 1.287 -0.836 -1.099 196.5 67.4 -102.2
S4 1.265 0.441 -2.470 -46.6 -16.0 57.3
C5 0.099 1.589 -1.294 173.6 119.7 -188.5
C6 -0.913 1.061 -0.683 -159.0 -97.8 145.2
C7 -1.089 0.917 0.696 57.9 37.4 65.2
C8 -2.254 0.239 1.209 27.9 30.4 -28.9
C9 -3.071 -0.090 0.170 116.5 50.8 14.8
S10 -2.284 0.253 -1.252 -21.2 -0.9 -93.4
H11 2.526 -1.261 2.429 8.0 13.8 -35.6
H12 2.327 -2.294 1.168 21.7 -106.7 -38.8
H13 1.120 -1.224 1.636 -39.3 -6.3 -2.5
H14 1.902 -1.555 -1.649 -21.9 -20.8 20.9
H15 0.554 -0.971 -0.499 -129.2 -34.9 65.6
H16 0.962 1.997 -0.753 -23.0 1.4 11.9
H17 -0.094 2.319 -2.230 -2.9 -26.3 55.5
H18 -0.289 1.452 1.393 -40.9 -32.8 -31.2
H19 -2.451 0.080 2.228 -4.0 -1.3 24.3
H20 -3.895 -0.594 0.104 -108.1 -63.4 -1.4